Spiral of single atoms of Al and O, Al16O13, calculated:

Start (Å):
O -0.50 1.00 0.12
Al -1.67 -0.15 0.01
O -1.36 -1.70 -0.05
Al 0.14 -2.61 0.10
Al 1.92 -2.23 0.01
Al 3.05 -1.02 0.03
O 3.29 0.69 -0.06
Al 2.93 2.29 0.13
O 1.67 3.61 -0.04
Al 0.10 4.20 0.03
O -1.62 4.01 0.04
Al -3.09 3.22 -0.02
O -4.33 1.88 0.12
O -4.93 0.37 0.04
Al -5.05 -1.32 0.06
Al -4.52 -3.05 0.04
O -3.50 -4.31 0.04
O -1.87 -5.32 -0.00
O -0.29 -5.85 0.08
Al 1.47 -5.93 0.02
Al 3.12 -5.48 -0.02
O 4.44 -4.31 -0.02
Al 5.71 -2.96 -0.01
Al 6.51 -1.45 0.09
O 6.64 0.27 0.03
Al 6.69 2.01 0.09
Al 5.94 3.56 0.08
O 4.91 5.03 0.01
Al 3.76 6.32 0.15

Relaxed: Al14O12 and Al2O
Energy released: 54.9 eV, ±2%

Relaxed positions (Å):
O (-2.18, -0.05, 0.08); Al (-3.76, -0.72, 1.00); O (-2.66, -2.19, 1.31); Al (-1.25, -1.53, 0.44); Al (1.04, -1.02, 1.57); Al (3.35, -0.81, 0.16); O (3.88, 0.81, -0.24); Al (2.94, 2.38, -0.46); O (1.38, 2.21, 0.22); Al (0.18, 3.26, 0.77); O (-1.38, 2.68, 1.11); Al (-2.41, 1.38, 1.05); O (-3.81, 0.80, 1.81); O (-4.89, -1.78, 0.25); Al (-3.82, -3.11, 0.24); Al (-2.12, -4.36, -1.23); O (-1.51, -5.71, -1.84); O (-1.28, -2.70, -0.98); O (-0.11, -2.40, -1.87); Al (1.28, -2.13, -0.82); Al (2.44, -3.19, 1.42); O (3.96, -3.93, 1.45); Al (5.00, -2.89, 0.55); Al (6.78, -1.05, 1.33); O (6.65, 0.31, 0.34); Al (5.63, 1.46, -0.39); Al (4.86, 3.49, -1.60); O (5.40, 5.02, -2.07); Al (5.97, 6.54, -2.50)

Heated to 2200 K, 1.5 ps at each temperature: Al16O13